Reaction enthalpies from bond strengths (calculated, isolated molecules, 298.15 K, bond dissociation enthalpies in kcal/mol, machine-learned potential, ±0.5 kcal/mol)

C=CC(C#CC)OC=N + [H][H] -> CC#CCOC=N + C=C; broken C-C in C=CC(C#CC)OC=N 87.4, H-H in [H][H] 104.1; formed C-H in CC#CCOC=N 87.4, C-H in C=C 110.5; ΔH 191.5 - 197.9 = -6.4 kcal/mol